**Computed enthalpies of isomers (isolated molecules, 298.15 K, machine-learned potential, ±0.9 kJ/mol)**

C9H15ClO:

isomer: enthalpy above the lowest of these (kJ/mol)
- CC(=O)[C@H]1CC[C@H](CCl)CC1: 0.0
- CC(=O)[C@H]1CC[C@@H](CCl)CC1: 20.0

C11H16N4O2:

- CC[C@@H]1C[C@H](CN)[C@H]1C(=O)Oc1ccnnn1: 0.0
- CC[C@@H]1C[C@@H](CN)[C@H]1C(=O)Oc1ccnnn1: 2.1
- CC[C@@H]1C[C@H](CN)[C@@H]1C(=O)Oc1ccnnn1: 5.0
- CC[C@@H]1C[C@@H](CN)[C@@H]1C(=O)Oc1ccnnn1: 8.6

C12H14:

- c1ccc([C@@H]2C[C@H]2C2CC2)cc1: 0.0
- c1ccc([C@@H]2C[C@@H]2C2CC2)cc1: 0.7